Calculated reaction thermochemistry (gas phase, 298.15 K, ±0.04 eV):

reaction	ΔH (eV)	Gibbs energy of reaction (eV)
CC(C)(Cl)c1ccc2cccc(F)c2c1 + hydrogen chloride (Cl) ⇌ CC(C)c1ccc2cccc(F)c2c1 + chlorine (ClCl)	1.360	1.304
CC(CCl)c1ccc2cccc(F)c2c1 + hydrogen chloride (Cl) ⇌ CC(C)c1ccc2cccc(F)c2c1 + chlorine (ClCl)	1.239	1.215
propane (CCC) + Cc1ccc2cccc(F)c2c1 ⇌ CC(C)c1ccc2cccc(F)c2c1 + methane (C)	-0.165	-0.066
CC(C)c1cc(Cl)c2cccc(F)c2c1 + hydrogen chloride (Cl) ⇌ CC(C)c1ccc2cccc(F)c2c1 + chlorine (ClCl)	1.270	1.246
CC(C)c1ccc2c([N+](=O)[O-])ccc(N)c2c1 + water (O) ⇌ CC(C)c1ccc2cccc(N)c2c1 + nitric acid (O[N+](=O)[O-])	1.249	1.185
CC(C)c1ccc2cc(Cl)cc(N)c2c1 + hydrogen chloride (Cl) ⇌ CC(C)c1ccc2cccc(N)c2c1 + chlorine (ClCl)	1.298	1.275
CC(C)c1ccc2cccc(N)c2c1Cl + hydrogen chloride (Cl) ⇌ CC(C)c1ccc2cccc(N)c2c1 + chlorine (ClCl)	1.005	0.972
CC(C)c1cc2c(N)cccc2cc1[N+](=O)[O-] + water (O) ⇌ CC(C)c1ccc2cccc(N)c2c1 + nitric acid (O[N+](=O)[O-])	1.193	1.120